Vibrations, computed (isolated molecules, harmonic)

O=C(O)/C=C/F, C3H3FO2:

Frequencies (harmonic, cm-1): 111, 189, 237, 420, 477, 607, 662, 758, 872, 967, 977, 1123, 1207, 1262, 1332, 1408, 1716, 1803, 3231, 3236, 3775
Zero-point energy: 37.7 kcal/mol
Entropy at 298.15 K (vibrations below 60 cm^-1 counted as 60): 320.5 J/(mol K)
Rotational constants (GHz): 10.763, 1.913, 1.624

O=C(O)/C=C\F, C3H3FO2:

Frequencies (harmonic, cm-1): 54, 195, 337, 369, 561, 613, 750, 761, 845, 891, 960, 1056, 1222, 1285, 1375, 1454, 1702, 1800, 3213, 3239, 3773
Zero-point energy: 37.8 kcal/mol
Entropy at 298.15 K (vibrations below 60 cm^-1 counted as 60): 321.5 J/(mol K)
Rotational constants (GHz): 8.444, 2.586, 1.980

O=C(O)/C=C\Oc1ccccc1, C9H8O3:

Frequencies (harmonic, cm-1): 35, 44, 62, 111, 162, 272, 311, 371, 420, 434, 509, 524, 598, 610, 622, 703, 744, 755, 769, 820, 840, 846, 916, 943, 978, 984, 1002, 1019, 1044, 1098, 1113, 1156, 1172, 1188, 1256, 1302, 1324, 1342, 1353, 1467, 1492, 1530, 1642, 1645, 1706, 1802, 3168, 3188, 3195, 3204, 3212, 3218, 3234, 3778
Zero-point energy: 96.1 kcal/mol
Entropy at 298.15 K (vibrations below 60 cm^-1 counted as 60): 427.6 J/(mol K)
Rotational constants (GHz): 3.315, 0.400, 0.370

O=C(O)/C=C/c1cccs1, C7H6O2S:

Frequencies (harmonic, cm-1): 46, 92, 93, 144, 217, 310, 330, 490, 497, 574, 589, 608, 663, 717, 718, 744, 770, 845, 874, 877, 922, 964, 1003, 1065, 1100, 1153, 1223, 1258, 1286, 1316, 1373, 1412, 1470, 1561, 1683, 1793, 3167, 3198, 3213, 3230, 3255, 3778
Zero-point energy: 72.4 kcal/mol
Entropy at 298.15 K (vibrations below 60 cm^-1 counted as 60): 400.5 J/(mol K)
Rotational constants (GHz): 3.611, 0.524, 0.458